Computed isomers of C13H13NO (gas phase, 298.15 K, from a machine-learned potential, ±1 kJ/mol)

{"isomer": "Cc1ccc(/C=N\\Cc2ccco2)cc1", "relative_enthalpy_kj_per_mol": 22}
{"isomer": "Cc1ccc(/C=N/Cc2ccco2)cc1", "relative_enthalpy_kj_per_mol": 0}